## Conformers, computed (isolated molecules, atoms numbered as in the SMILES, hydrogens last, ±0.1 kcal/mol)

### CP(C)[C@@H]1COC[C@@](C)(/C=N\O)[C@@H]1O

conformer,shape,ΔE (kcal/mol)
1,C1-P2-C4-C5 -159°; C7-C8-C10-N11 179°; C10-N11-O12-H30 178°; C8-C13-O14-H32 -168°; P2 on C4 equatorial; C9 on C8 equatorial; C10 on C8 axial; O14 on C13 axial,0.00
2,C1-P2-C4-C5 -70°; C7-C8-C10-N11 -178°; C10-N11-O12-H30 -179°; C8-C13-O14-H32 78°; P2 on C4 equatorial; C9 on C8 equatorial; C10 on C8 axial; O14 on C13 axial,1.25
3,C1-P2-C4-C5 57°; C7-C8-C10-N11 -177°; C10-N11-O12-H30 179°; C8-C13-O14-H32 66°; P2 on C4 equatorial; C9 on C8 equatorial; C10 on C8 axial; O14 on C13 axial,2.55
4,C1-P2-C4-C5 38°; C7-C8-C10-N11 -180°; C10-N11-O12-H30 -180°; C8-C13-O14-H32 -64°; P2 on C4 equatorial; C9 on C8 equatorial; C10 on C8 axial; O14 on C13 axial,3.67

### CP(C)[C@@H]1COC[C@@](C)(/C=N\O)[C@H]1O

conformer,shape,ΔE (kcal/mol)
1,C1-P2-C4-C5 -43°; C7-C8-C10-N11 -58°; C10-N11-O12-H30 179°; C8-C13-O14-H32 -155°; P2 on C4 equatorial; C9 on C8 equatorial; C10 on C8 axial; O14 on C13 equatorial,0.00
2,C1-P2-C4-C5 -38°; C7-C8-C10-N11 -172°; C10-N11-O12-H30 -25°; C8-C13-O14-H32 -163°; P2 on C4 equatorial; C9 on C8 equatorial; C10 on C8 axial; O14 on C13 equatorial; hydrogen bond O12-H···O14 1.76 Å,2.68
3,C1-P2-C4-C5 -50°; C7-C8-C10-N11 -51°; C10-N11-O12-H30 -180°; C8-C13-O14-H32 -156°,2.99
4,C1-P2-C4-C5 -62°; C7-C8-C10-N11 -57°; C10-N11-O12-H30 -180°; C8-C13-O14-H32 177°,3.55

### CP(C)[C@@H]1COC[C@@H]1[N+](=O)[O-]

conformer,shape,ΔE (kcal/mol)
1,C1-P2-C4-C5 -69°; C7-C8-N9-O10 145°,0.00
2,C1-P2-C4-C5 43°; C7-C8-N9-O10 149°,1.10
3,C1-P2-C4-C5 70°; C7-C8-N9-O10 139°,1.36
4,C1-P2-C4-C5 -169°; C7-C8-N9-O10 -47°,2.04
5,C1-P2-C4-C5 70°; C7-C8-N9-O10 163°,3.82

### CP(C)[C@@H]1COCC[C@H]1C#CNS(=O)(=O)[C@@H]1CCNC1

conformer,shape,ΔE (kcal/mol)
1,C1-P2-C4-C5 -152°; C11-N12-S13-O14 -167°; N12-S13-C16-C17 -177°; P2 on C4 equatorial; C10 on C9 equatorial,0.00
2,C1-P2-C4-C5 -54°; C11-N12-S13-O14 -167°; N12-S13-C16-C17 176°; P2 on C4 equatorial; C10 on C9 equatorial,1.38
3,C1-P2-C4-C5 44°; C11-N12-S13-O14 26°; N12-S13-C16-C17 178°; P2 on C4 equatorial; C10 on C9 equatorial,2.85
4,C1-P2-C4-C5 43°; C11-N12-S13-O14 25°; N12-S13-C16-C17 58°; P2 on C4 equatorial; C10 on C9 equatorial,2.86

### CP(C)[C@@H]1COCC[C@H]1C#CNS(=O)(=O)[C@H]1CCNC1

conformer,shape,ΔE (kcal/mol)
1,C1-P2-C4-C5 -54°; C11-N12-S13-O14 149°; N12-S13-C16-C17 64°; P2 on C4 axial; C10 on C9 axial,0.00
2,C1-P2-C4-C5 -55°; C11-N12-S13-O14 -155°; N12-S13-C16-C17 -59°; P2 on C4 axial; C10 on C9 axial,0.34
3,C1-P2-C4-C5 -40°; C11-N12-S13-O14 177°; N12-S13-C16-C17 68°; P2 on C4 equatorial; C10 on C9 equatorial,0.61
4,C1-P2-C4-C5 -155°; C11-N12-S13-O14 18°; N12-S13-C16-C17 67°; P2 on C4 equatorial; C10 on C9 equatorial,0.64
5,C1-P2-C4-C5 -55°; C11-N12-S13-O14 164°; N12-S13-C16-C17 -174°; P2 on C4 axial; C10 on C9 axial,1.08

### CP(C)[C@@H]1COc2cc3ccccc3cc21

conformer,shape,ΔE (kcal/mol)
1,C1-P2-C4-C5 171°,0.00
2,C1-P2-C4-C5 -56°,0.66
3,C1-P2-C4-C5 -78°,1.35
4,C1-P2-C4-C5 -63°,2.03